Calculated bond strengths (isolated molecules, 298.15 K, from a machine-learned potential, ±0.018 eV)

**NCCSCF**

bond	radicals formed	bond dissociation enthalpy (eV)
C-F	[CH2]SCCN + fluorine atom, [F]	4.554
N-H	[NH]CCSCF + hydrogen atom, [H]	4.373
C-H	NCCS[CH]F + hydrogen atom, [H]	4.176
C-H	NC[CH]SCF + hydrogen atom, [H]	4.102
C-H	N[CH]CSCF + hydrogen atom, [H]	3.903
C-N	amino radical, [NH2] + [CH2]CSCF	3.707
C-C	[CH2]N + [CH2]SCF	3.355
C-S	NCC[S] + [CH2]F	3.264
C-S	[CH2]CN + FC[S]	3.262

**NCCSCO**

bond	radicals formed	bond dissociation enthalpy (eV)
O-H	NCCSC[O] + hydrogen atom, [H]	4.624
N-H	[NH]CCSCO + hydrogen atom, [H]	4.354
C-H	NC[CH]SCO + hydrogen atom, [H]	4.048
C-H	N[CH]CSCO + hydrogen atom, [H]	4.003
C-O	[CH2]SCCN + hydroxyl radical, [OH]	3.961
C-H	NCCS[CH]O + hydrogen atom, [H]	3.898
C-N	amino radical, [NH2] + [CH2]CSCO	3.829
C-C	[CH2]N + [CH2]SCO	3.456
C-S	[CH2]CN + OC[S]	3.402
C-S	NCC[S] + [CH2]O	3.254

**NCCSCS**

bond	radicals formed	bond dissociation enthalpy (eV)
N-H	[NH]CCSCS + hydrogen atom, [H]	4.400
C-H	NC[CH]SCS + hydrogen atom, [H]	4.096
C-H	NCCS[CH]S + hydrogen atom, [H]	3.921
C-H	N[CH]CSCS + hydrogen atom, [H]	3.890
C-N	amino radical, [NH2] + [CH2]CSCS	3.748
S-H	NCCSC[S] + hydrogen atom, [H]	3.747
C-C	[CH2]N + [CH2]SCS	3.323
C-S	[CH2]CN + [S]CS	3.276
C-S	[CH2]SCCN + sulfanyl radical, [SH]	2.925
C-S	NCC[S] + [CH2]S	2.924

**NCCSCc1ccccc1**

bond	radicals formed	bond dissociation enthalpy (eV)
C-H	NCCSCc1[c]cccc1 + hydrogen atom, [H]	4.912
C-H	NCCSCc1cc[c]cc1 + hydrogen atom, [H]	4.898
C-H	NCCSCc1c[c]ccc1 + hydrogen atom, [H]	4.883
N-H	[NH]CCSCc1ccccc1 + hydrogen atom, [H]	4.340
C-C	[CH2]SCCN + phenyl radical, [c]1ccccc1	4.182
C-H	NC[CH]SCc1ccccc1 + hydrogen atom, [H]	4.115
C-H	N[CH]CSCc1ccccc1 + hydrogen atom, [H]	3.901
C-N	amino radical, [NH2] + [CH2]CSCc1ccccc1	3.703
C-H	NCCS[CH]c1ccccc1 + hydrogen atom, [H]	3.642
C-S	[CH2]CN + [S]Cc1ccccc1	3.322
C-C	[CH2]N + [CH2]SCc1ccccc1	3.319
C-S	NCC[S] + benzyl radical, [CH2]c1ccccc1	2.710

**NCSCC(F)(F)F**

bond	radicals formed	bond dissociation enthalpy (eV)
C-F	NCSC[C](F)F + fluorine atom, [F]	5.469
N-H	[NH]CSCC(F)(F)F + hydrogen atom, [H]	4.386
C-H	NCS[CH]C(F)(F)F + hydrogen atom, [H]	4.058
C-C	[CH2]SCN + F[C](F)F	3.964
C-H	N[CH]SCC(F)(F)F + hydrogen atom, [H]	3.886
C-N	amino radical, [NH2] + [CH2]SCC(F)(F)F	3.524
C-S	NC[S] + [CH2]C(F)(F)F	3.248
C-S	[CH2]N + FC(F)(F)C[S]	3.002

**NCSCC(N)=O**

bond	radicals formed	bond dissociation enthalpy (eV)
N-H	[NH]C(=O)CSCN + hydrogen atom, [H]	4.883
N-H	[NH]CSCC(N)=O + hydrogen atom, [H]	4.370
C-N	NCSC[C]=O + amino radical, [NH2]	4.337
C-H	N[CH]SCC(N)=O + hydrogen atom, [H]	3.865
C-H	NCS[CH]C(N)=O + hydrogen atom, [H]	3.844
C-N	amino radical, [NH2] + [CH2]SCC(N)=O	3.497
C-C	[CH2]SCN + N[C]=O	3.485
C-S	NC[S] + [CH2]C(N)=O	3.097
C-S	[CH2]N + NC(=O)C[S]	2.983

**NCSCC=O**

bond	radicals formed	bond dissociation enthalpy (eV)
N-H	[NH]CSCC=O + hydrogen atom, [H]	4.444
C-H	NCSC[C]=O + hydrogen atom, [H]	3.939
C-H	N[CH]SCC=O + hydrogen atom, [H]	3.930
C-H	NCS[CH]C=O + hydrogen atom, [H]	3.537
C-N	amino radical, [NH2] + [CH2]SCC=O	3.532
C-C	[CH2]SCN + formyl radical, [CH]=O	3.329
C-S	[CH2]N + O=CC[S]	3.045
C-S	NC[S] + [CH2]C=O	2.944

**NCSCCO**

bond	radicals formed	bond dissociation enthalpy (eV)
O-H	NCSCC[O] + hydrogen atom, [H]	4.687
N-H	[NH]CSCCO + hydrogen atom, [H]	4.336
C-O	[CH2]CSCN + hydroxyl radical, [OH]	4.193
C-H	NCS[CH]CO + hydrogen atom, [H]	4.132
C-H	NCSC[CH]O + hydrogen atom, [H]	4.014
C-H	N[CH]SCCO + hydrogen atom, [H]	3.940
C-C	[CH2]SCN + [CH2]O	3.567
C-N	amino radical, [NH2] + [CH2]SCCO	3.544
C-S	NC[S] + [CH2]CO	3.356
C-S	[CH2]N + OCC[S]	3.038